# Conformers, computed (gas phase, atoms numbered as in the SMILES, hydrogens last, ±0.4 kJ/mol)

## O=[N+]([O-])[C@H]1[C@H]([C@@H](O)[C@H]2CCOCN2)CC[C@H]1[N+](=O)[O-]

| conformer | shape | energy above the lowest (kJ/mol) |
| --- | --- | --- |
| 1 | O1-N2-C4-C5 -91°; C4-C5-C6-O7 -55°; C5-C6-O7-H23 157°; C5-C6-C8-C9 64°; C15-C16-N17-O18 161°; C6 on C8 equatorial; hydrogen bond O7-H···N13 2.12 Å | 0.00 |
| 2 | O1-N2-C4-C5 83°; C4-C5-C6-O7 -53°; C5-C6-O7-H23 165°; C5-C6-C8-C9 66°; C15-C16-N17-O18 161°; hydrogen bond O7-H···N13 2.13 Å | 19.98 |
| 3 | O1-N2-C4-C5 -90°; C4-C5-C6-O7 -52°; C5-C6-O7-H23 97°; C5-C6-C8-C9 159°; C15-C16-N17-O18 -20°; hydrogen bond O7-H···N13 2.05 Å; hydrogen bond N13-H···O3 2.24 Å | 23.86 |
| 4 | O1-N2-C4-C5 133°; C4-C5-C6-O7 -41°; C5-C6-O7-H23 -165°; C5-C6-C8-C9 178°; C15-C16-N17-O18 -5°; C6 on C8 equatorial | 25.16 |
| 5 | O1-N2-C4-C5 -85°; C4-C5-C6-O7 -158°; C5-C6-O7-H23 -61°; C5-C6-C8-C9 -177°; C15-C16-N17-O18 162°; C6 on C8 equatorial | 30.44 |

## O=[N+]([O-])[C@H]1[C@H]([C@@H](O)[C@@H]2CCOCN2)CC[C@@H]1[N+](=O)[O-]

| conformer | shape | energy above the lowest (kJ/mol) |
| --- | --- | --- |
| 1 | O1-N2-C4-C5 -73°; C4-C5-C6-O7 -57°; C5-C6-O7-H23 -172°; C5-C6-C8-C9 -179°; C15-C16-N17-O18 5°; C6 on C8 equatorial | 0.00 |
| 2 | O1-N2-C4-C5 51°; C4-C5-C6-O7 52°; C5-C6-O7-H23 27°; C5-C6-C8-C9 -60°; C15-C16-N17-O18 79°; C6 on C8 equatorial; hydrogen bond O7-H···O1 2.12 Å | 0.76 |
| 3 | O1-N2-C4-C5 114°; C4-C5-C6-O7 -67°; C5-C6-O7-H23 84°; C5-C6-C8-C9 175°; C15-C16-N17-O18 -78°; C6 on C8 equatorial | 6.02 |
| 4 | O1-N2-C4-C5 139°; C4-C5-C6-O7 58°; C5-C6-O7-H23 163°; C5-C6-C8-C9 -58°; C15-C16-N17-O18 -89°; C6 on C8 equatorial; hydrogen bond O7-H···N13 2.22 Å | 6.64 |
| 5 | O1-N2-C4-C5 -50°; C4-C5-C6-O7 56°; C5-C6-O7-H23 162°; C5-C6-C8-C9 -58°; C15-C16-N17-O18 -63°; C6 on C8 equatorial; hydrogen bond O7-H···N13 2.20 Å | 16.46 |

## O=[N+]([O-])[C@H]1[C@@H]([C@H](O)[C@H]2CCOCN2)CC[C@H]1[N+](=O)[O-]

| conformer | shape | energy above the lowest (kJ/mol) |
| --- | --- | --- |
| 1 | O1-N2-C4-C5 -34°; C4-C5-C6-O7 -52°; C5-C6-O7-H23 -162°; C5-C6-C8-C9 58°; C15-C16-N17-O18 -149°; C6 on C8 equatorial; hydrogen bond O7-H···N13 2.20 Å | 0.00 |
| 2 | O1-N2-C4-C5 -159°; C4-C5-C6-O7 -75°; C5-C6-O7-H23 77°; C5-C6-C8-C9 61°; C15-C16-N17-O18 -86°; C6 on C8 equatorial; hydrogen bond O7-H···O3 1.91 Å | 2.62 |
| 3 | O1-N2-C4-C5 -77°; C4-C5-C6-O7 56°; C5-C6-O7-H23 173°; C5-C6-C8-C9 -70°; C15-C16-N17-O18 -28°; C6 on C8 equatorial; hydrogen bond N13-H···O3 2.25 Å | 6.64 |
| 4 | O1-N2-C4-C5 -84°; C4-C5-C6-O7 -144°; C5-C6-O7-H23 -177°; C5-C6-C8-C9 79°; C15-C16-N17-O18 158°; C6 on C8 equatorial | 9.76 |
| 5 | O1-N2-C4-C5 147°; C4-C5-C6-O7 -55°; C5-C6-O7-H23 -170°; C5-C6-C8-C9 55°; C15-C16-N17-O18 -149°; hydrogen bond O7-H···N13 2.19 Å | 10.38 |

## CC(C)[C@]12NCO[C@@H]1CC[C@H]2S(N)(=O)=O

| conformer | shape | energy above the lowest (kJ/mol) |
| --- | --- | --- |
| 1 | C1-C2-C4-N5 -61°; C10-C11-S12-N13 173°; C11-S12-N13-H32 74°; hydrogen bond N13-H···N5 2.15 Å | 0.00 |
| 2 | C1-C2-C4-N5 -61°; C10-C11-S12-N13 74°; C11-S12-N13-H32 -151° | 7.81 |
| 3 | C1-C2-C4-N5 -58°; C10-C11-S12-N13 -172°; C11-S12-N13-H32 74°; hydrogen bond N5-H···O15 2.19 Å | 11.52 |
| 4 | C1-C2-C4-N5 62°; C10-C11-S12-N13 -67°; C11-S12-N13-H32 -107° | 12.05 |
| 5 | C1-C2-C4-N5 -59°; C10-C11-S12-N13 -166°; C11-S12-N13-H32 125°; hydrogen bond N5-H···O14 2.22 Å | 13.03 |

## O=C1OC[C@H]([N+](=O)[O-])[C@H]1Cl

| conformer | shape | energy above the lowest (kJ/mol) |
| --- | --- | --- |
| 1 | C4-C5-N6-O7 -93° | 0.00 |
| 2 | C4-C5-N6-O7 110° | 2.35 |

## O=C1OC[C@H]([N+](=O)[O-])[C@@H]1Cl

| conformer | shape | energy above the lowest (kJ/mol) |
| --- | --- | --- |
| 1 | C4-C5-N6-O7 8° | 0.00 |
| 2 | C4-C5-N6-O7 -51° | 2.64 |